## Calculated heats of reaction (gas phase, 298.15 K, ±0.02 to 0.05 eV)

| reaction | type | ΔH (eV) |
| --- | --- | --- |
| CC(=O)NCC(C)(C)CN + methane, C ⇌ CC(C)CN + CCNC(C)=O | exchange of groups with methane | 0.330 |
| CC(=O)NCC(C)(C)CN + chlorine, ClCl ⇌ CC(=O)NC(Cl)C(C)(C)CN + hydrogen chloride, Cl | chlorination of a saturated carbon | -1.405 |
| CC(=O)NCC(C)(C)CN + water, O ⇌ acetic acid, CC(=O)O + CC(C)(CN)CN | hydrolysis of the C(=O)-N bond | 0.333 |
| CC(=O)NCC(C)(C)CN + methane, C ⇌ CC(=O)NCC(C)(C)C + methylamine, CN | exchange of groups with methane | 0.267 |
| CN(C)c1csc(N(C)B(O)OCCC(F)F)c1 + methane, C ⇌ CC(F)F + CCOB(O)N(C)c1cc(N(C)C)cs1 | exchange of groups with methane | 0.018 |
| CN(C)c1csc(N(C)B(O)OCCC(F)F)c1 + chlorine, ClCl ⇌ CN(C)c1csc(N(C)B(O)OCCC(F)F)c1Cl + hydrogen chloride, Cl | chlorination of the aromatic ring | -1.063 |
| CN(C)c1csc(N(C)B(O)OCCC(F)F)c1 + chlorine, ClCl ⇌ CN(C)c1cc(N(C)B(O)OCCC(F)F)sc1Cl + hydrogen chloride, Cl | chlorination of the aromatic ring | -0.873 |
| CN(C)c1csc(N(C)B(O)OCCC(F)F)c1 + nitric acid, O[N+](=O)[O-] ⇌ CN(C)c1csc(N(C)B(O)OCCC(F)F)c1[N+](=O)[O-] + water, O | nitration of the aromatic ring with nitric acid | -1.109 |
| C#CCCCCC(=C)C + methane, C ⇌ C#CCCCC + isobutene, C=C(C)C | exchange of groups with methane | 0.111 |
| C#CCCCCC(=C)C + hydrogen bromide, Br ⇌ C#CCCCCC(C)CBr | addition of hydrogen bromide to the C=C bond | -0.631 |
| C#CCCCCC(=C)C + hydrogen, [H][H] ⇌ C=CCCCCC(=C)C | hydrogenation of the C#C bond to C=C | -1.711 |
| C#CCCCCC(=C)C + chlorine, ClCl ⇌ C#CCCCCC(=C)CCl + hydrogen chloride, Cl | chlorination of a saturated carbon | -1.215 |
| CS(=O)(=O)c1ccc2ccc(C(N)=O)nc2c1 + nitric acid, O[N+](=O)[O-] ⇌ CS(=O)(=O)c1ccc2c([N+](=O)[O-])cc(C(N)=O)nc2c1 + water, O | nitration of the aromatic ring with nitric acid | -1.000 |
| CS(=O)(=O)c1ccc2ccc(C(N)=O)nc2c1 + methane, C ⇌ Cc1ccc2ccc(S(C)(=O)=O)cc2n1 + formamide, NC=O | exchange of groups with methane | 0.435 |
| CS(=O)(=O)c1ccc2ccc(C(N)=O)nc2c1 + chlorine, ClCl ⇌ NC(=O)c1ccc2ccc(S(=O)(=O)CCl)cc2n1 + hydrogen chloride, Cl | chlorination of a saturated carbon | -0.997 |
| CS(=O)(=O)c1ccc2ccc(C(N)=O)nc2c1 + chlorine, ClCl ⇌ CS(=O)(=O)c1cc2nc(C(N)=O)ccc2cc1Cl + hydrogen chloride, Cl | chlorination of the aromatic ring | -1.089 |
| NCC#CCC=O + hydrogen peroxide, OO ⇌ NCC#CCC(=O)O + water, O | oxidation of the C(=O)-H group with hydrogen peroxide | -3.803 |
| NCC#CCC=O + hydroxylamine, NO ⇌ NCC#CCC=NO + water, O | oxime formation | -0.576 |
| NCC#CCC=O + methane, C ⇌ CC#CCC=O + methylamine, CN | exchange of groups with methane | 0.124 |
| NCC#CCC=O + methylamine, CN ⇌ CN=CCC#CCN + water, O | imine formation with methylamine | -0.232 |
| CC(=O)NCOc1cccc(C(C)(C)C)c1 + chlorine, ClCl ⇌ CC(=O)NCOc1cc(C(C)(C)C)ccc1Cl + hydrogen chloride, Cl | chlorination of the aromatic ring | -1.086 |
| CC(=O)NCOc1cccc(C(C)(C)C)c1 + chlorine, ClCl ⇌ CC(C)(C)c1cccc(OCNC(=O)CCl)c1 + hydrogen chloride, Cl | chlorination of a saturated carbon | -1.044 |
| CC(=O)NCOc1cccc(C(C)(C)C)c1 + nitric acid, O[N+](=O)[O-] ⇌ CC(=O)NCOc1ccc([N+](=O)[O-])c(C(C)(C)C)c1 + water, O | nitration of the aromatic ring with nitric acid | -1.032 |
| CC(=O)NCOc1cccc(C(C)(C)C)c1 + methane, C ⇌ CC(=O)NCOc1cccc(C)c1 + isobutane, CC(C)C | exchange of groups with methane | 0.184 |